## Conformers, computed (gas phase, atoms numbered as in the SMILES, hydrogens last, ±0.4 kJ/mol)

### CC(=O)/C=C\[C@@H]1C[C@H]1[Si](C)(C)C

conformer: shape | ΔE (kJ/mol)
1: C1-C2-C4-C5 174°; C4-C5-C6-C7 -158°; C7-C8-Si9-C10 -97° | 0.00
2: C1-C2-C4-C5 175°; C4-C5-C6-C7 -156°; C7-C8-Si9-C10 28° | 0.03
3: C1-C2-C4-C5 173°; C4-C5-C6-C7 -157°; C7-C8-Si9-C10 -96° | 0.03
4: C1-C2-C4-C5 -8°; C4-C5-C6-C7 -154°; C7-C8-Si9-C10 36° | 9.24

### CC(=O)/C=C\[C@@H]1C[C@@H]1c1ccc(C#N)cc1

1: C1-C2-C4-C5 173°; C4-C5-C6-C7 -151°; C7-C8-C9-C10 34° | 0.00
2: C1-C2-C4-C5 176°; C4-C5-C6-C7 -154°; C7-C8-C9-C10 -145° | 0.00
3: C1-C2-C4-C5 1°; C4-C5-C6-C7 -145°; C7-C8-C9-C10 -150° | 11.31